# Isomers, computed (isolated molecules, 298.15 K)

## C14H12F3N3O3 (±1 kcal/mol)

isomer                                                   ΔH relative to the lowest isomer listed (kcal/mol)
CC(=O)c1ccc(OC(F)(F)F)cc1N(C)C(=O)c1cc[nH]n1             0.0
C#C[C@@]1(OC(=O)c2n[nH]c(C(C)C)n2)C[C@@]1(C#C)OC(F)(F)F  99.5

## C3H7ClS2 (±0.3 kcal/mol)

isomer   ΔH relative to the lowest isomer listed (kcal/mol)
CSSCCCl  0.0
SCSCCCl  6.3
CSCSCCl  7.6

## C7H10B2O3 (±0.5 kcal/mol)

isomer            ΔH relative to the lowest isomer listed (kcal/mol)
OB(O)CBOc1ccccc1  0.0
OB(O)BCOc1ccccc1  64.4